## Tautomers, calculated (isolated molecules, 298.15 K, ±0.02 eV)

tautomer A,tautomer B,ΔH (A to B) (eV),ΔG (A to B) (eV),B at equilibrium (%)
CN(C=C[N+](=O)[O-])CCC(=O)O,CN(C=C=[N+]([O-])O)CCC(=O)O,1.617,1.644,<1
CN(C=C[N+](=O)[O-])CCC(=O)O,CN(C=C=[N+]([O-])O)CC=C(O)O,2.486,2.505,<1
CN(C=C[N+](=O)[O-])CCC(=O)O,CN(C=C[N+](=O)[O-])CC=C(O)O,1.044,1.023,<1
CN(C=C[N+](=O)[O-])COc1ccccc1,CN(C=C=[N+]([O-])O)COc1ccccc1,1.796,1.775,<1
CN(C=C[N+](=O)[O-])C[N+](=O)[O-],CN(C=C[N+](=O)[O-])C=[N+]([O-])O,0.573,0.558,<1
CN(C=C[N+](=O)[O-])C[N+](=O)[O-],CN(C=C=[N+]([O-])O)C=[N+]([O-])O,2.387,2.363,<1
CN(C=C[N+](=O)[O-])C[N+](=O)[O-],CN(C=C=[N+]([O-])O)C[N+](=O)[O-],1.737,1.689,<1
CN(C=Cc1ccc(C#N)cc1)CCC(=O)O,CN(C=Cc1ccc(C#N)cc1)CC=C(O)O,0.937,0.964,<1
CN(C=Cc1ccc(F)cc1)C[N+](=O)[O-],CN(C=Cc1ccc(F)cc1)C=[N+]([O-])O,0.580,0.543,<1
COC(=O)CN(C)C=CF,COC(O)=CN(C)C=CF,1.015,1.029,<1
COCN(C)C=CC(N)=O,COCN(C)C=CC(=N)O,0.503,0.522,<1
CSCN(C)C=CN,CSCN(C)CC=N,0.050,0.072,6
CC(=O)NC=CN=[N+]=[N-],CC(O)=NC=CN=[N+]=[N-],0.568,0.576,<1
CC(=O)NC=CN=[N+]=[N-],C=C(O)NC=CN=[N+]=[N-],1.068,1.072,<1
[N-]=[N+]=NC=CC(N)=O,[N-]=[N+]=NC=CC(=N)O,0.486,0.540,<1
[N-]=[N+]=NC=C[N+](=O)[O-],[N-]=[N+]=NC=C=[N+]([O-])O,1.735,1.697,<1
C#CC(C=C)NC=C,C#CC(C=C)N=CC,-0.177,-0.211,>99